# Computed conformers (isolated molecules, atoms numbered as in the SMILES, hydrogens last, from a machine-learned potential, ±0.1 kcal/mol)

## O=C[C@@H](/C=C/S)OC(F)(F)F

conformer: shape | relative energy (kcal/mol)
1: O1-C2-C3-C4 85°; C2-C3-C4-C5 114°; C4-C5-S6-H16 0°; C2-C3-O7-C8 84°; C3-O7-C8-F9 64° | 0.00
2: O1-C2-C3-C4 83°; C2-C3-C4-C5 115°; C4-C5-S6-H16 -179°; C2-C3-O7-C8 84°; C3-O7-C8-F9 -56° | 0.25
3: O1-C2-C3-C4 88°; C2-C3-C4-C5 -109°; C4-C5-S6-H16 171°; C2-C3-O7-C8 82°; C3-O7-C8-F9 -56° | 1.06
4: O1-C2-C3-C4 83°; C2-C3-C4-C5 -23°; C4-C5-S6-H16 0°; C2-C3-O7-C8 85°; C3-O7-C8-F9 66° | 1.08
5: O1-C2-C3-C4 83°; C2-C3-C4-C5 -25°; C4-C5-S6-H16 -177°; C2-C3-O7-C8 85°; C3-O7-C8-F9 -174° | 1.25

## O=C[C@@H](/C=C\S)c1ccccc1

1: O1-C2-C3-C4 103°; C2-C3-C4-C5 -76°; C4-C5-S6-H17 16°; C2-C3-C7-C8 110° | 0.00
2: O1-C2-C3-C4 -4°; C2-C3-C4-C5 -170°; C4-C5-S6-H17 -16°; C2-C3-C7-C8 91° | 0.11
3: O1-C2-C3-C4 -8°; C2-C3-C4-C5 -157°; C4-C5-S6-H17 158°; C2-C3-C7-C8 -62° | 0.16
4: O1-C2-C3-C4 -7°; C2-C3-C4-C5 -155°; C4-C5-S6-H17 157°; C2-C3-C7-C8 121° | 0.17

## O=C[C@@H](/C=C/S)c1ccncc1

1: O1-C2-C3-C4 2°; C2-C3-C4-C5 138°; C4-C5-S6-H17 1°; C2-C3-C7-C8 -54° | 0.00
2: O1-C2-C3-C4 -1°; C2-C3-C4-C5 136°; C4-C5-S6-H17 177°; C2-C3-C7-C8 128° | 0.37
3: O1-C2-C3-C4 61°; C2-C3-C4-C5 134°; C4-C5-S6-H17 0°; C2-C3-C7-C8 -57° | 0.92
4: O1-C2-C3-C4 -8°; C2-C3-C4-C5 -124°; C4-C5-S6-H17 172°; C2-C3-C7-C8 -54° | 0.94
5: O1-C2-C3-C4 118°; C2-C3-C4-C5 -106°; C4-C5-S6-H17 1°; C2-C3-C7-C8 -68° | 1.00

## O=C[C@@H](/C=C\S)c1ccncc1

1: O1-C2-C3-C4 103°; C2-C3-C4-C5 -76°; C4-C5-S6-H17 16°; C2-C3-C7-C8 111° | 0.00
2: O1-C2-C3-C4 -7°; C2-C3-C4-C5 -155°; C4-C5-S6-H17 160°; C2-C3-C7-C8 120° | 0.15
3: O1-C2-C3-C4 -10°; C2-C3-C4-C5 -152°; C4-C5-S6-H17 155°; C2-C3-C7-C8 125° | 0.17
4: O1-C2-C3-C4 104°; C2-C3-C4-C5 -79°; C4-C5-S6-H17 19°; C2-C3-C7-C8 28° | 0.65

## O=C[C@@H](/C=C/[N+](=O)[O-])CCO

1: O1-C2-C3-C4 -7°; C2-C3-C4-C5 -134°; C4-C5-N6-O7 2°; C2-C3-C9-C10 172°; C3-C9-C10-O11 -56° | 0.00
2: O1-C2-C3-C4 -124°; C2-C3-C4-C5 -116°; C4-C5-N6-O7 0°; C2-C3-C9-C10 172°; C3-C9-C10-O11 -57° | 0.82
3: O1-C2-C3-C4 17°; C2-C3-C4-C5 -131°; C4-C5-N6-O7 3°; C2-C3-C9-C10 -71°; C3-C9-C10-O11 57° | 0.86
4: O1-C2-C3-C4 15°; C2-C3-C4-C5 10°; C4-C5-N6-O7 2°; C2-C3-C9-C10 -70°; C3-C9-C10-O11 61° | 0.94
5: O1-C2-C3-C4 -13°; C2-C3-C4-C5 23°; C4-C5-N6-O7 -180°; C2-C3-C9-C10 174°; C3-C9-C10-O11 -55° | 1.29

## O=C[C@@H](/C=C/[N+](=O)[O-])CCl

1: O1-C2-C3-C4 -120°; C2-C3-C4-C5 -111°; C4-C5-N6-O7 0°; C2-C3-C9-Cl10 173° | 0.00
2: O1-C2-C3-C4 -131°; C2-C3-C4-C5 125°; C4-C5-N6-O7 179°; C2-C3-C9-Cl10 167° | 0.46
3: O1-C2-C3-C4 13°; C2-C3-C4-C5 -120°; C4-C5-N6-O7 -179°; C2-C3-C9-Cl10 -61° | 0.77
4: O1-C2-C3-C4 -6°; C2-C3-C4-C5 -131°; C4-C5-N6-O7 -179°; C2-C3-C9-Cl10 168° | 1.07
5: O1-C2-C3-C4 13°; C2-C3-C4-C5 134°; C4-C5-N6-O7 180°; C2-C3-C9-Cl10 -60° | 1.09